# Torsional energies of O=C(O)c1cc(=O)cco1, calculated (isolated molecules, the rest relaxed at each angle, atoms numbered as in the SMILES, hydrogens last, ±0.4 kJ/mol)

O1-C2-C4-C5 angle (degrees)  relative energy (kJ/mol)
-150                         4
-120                         14
-90                          23
-60                          15
-30                          5
0                            0
30                           5
60                           15
90                           23
120                          14
150                          4
180                          0